## Computed reaction enthalpies from bond strengths (isolated molecules, 298.15 K, bond dissociation enthalpies in kcal/mol, ±0.5 kcal/mol)

O=C(CS)OCBr + chlorine (ClCl) -> hydrogen chloride (Cl) + O=C(CS)OC(Cl)Br; broken H-C in O=C(CS)OCBr 99.6, Cl-Cl in chlorine (ClCl) 57.8; formed H-Cl in hydrogen chloride (Cl) 103.0, C-Cl in O=C(CS)OC(Cl)Br 79.1; ΔH 157.4 - 182.1 = -24.7 kcal/mol

O=C(CS)OCCl + ammonia (N) -> NS + CC(=O)OCCl; broken S-C in O=C(CS)OCCl 68.6, N-H in ammonia (N) 107.2; formed S-N in NS 66.6, C-H in CC(=O)OCCl 96.9; ΔH 175.8 - 163.5 = 12.3 kcal/mol

O=C(CS)OCF + chloromethane (CCl) -> fluoromethane (CF) + O=C(CS)OCCl; broken F-C in O=C(CS)OCF 114.8, C-Cl in chloromethane (CCl) 83.6; formed F-C in fluoromethane (CF) 110.3, C-Cl in O=C(CS)OCCl 82.3; ΔH 198.4 - 192.6 = 5.8 kcal/mol